Electron affinities of radicals (calculated, gas phase, 298.15 K, machine-learned potential, ±0.5 kcal/mol)

radical: anion; electron affinity (kcal/mol)
COCS[CH]C#N: COCS[CH-]C#N; 45.1
COC(=O)[CH]SCSC: COC(=O)[CH-]SCSC; 46.8
COC(=O)[CH]SCOC(C)=O: COC(=O)[CH-]SCOC(C)=O; 48.8
[CH2]C(=O)OCSCC(=O)OC: [CH2-]C(=O)OCSCC(=O)OC; 51.3
[CH2]C(=O)OCSCCOC: [CH2-]C(=O)OCSCCOC; 52.9
COC(=O)CS[CH]S(C)(=O)=O: COC(=O)CS[CH-]S(C)(=O)=O; 56.4
[CH2]S(=O)(=O)CSCC(=O)OC: [CH2-]S(=O)(=O)CSCC(=O)OC; 56.6
COC(=O)[CH]SCS(C)(=O)=O: COC(=O)[CH-]SCS(C)(=O)=O; 57.9